Computed conformers of F[C@@]12NCNC[C@@H]1CC[C@H]1CN(COc3ccccc3)CO[C@H]1N2 (isolated molecules, atoms numbered as in the SMILES, hydrogens last, machine-learned potential, ±0.1 kcal/mol)

| conformer | shape | energy above the lowest (kcal/mol) |
| --- | --- | --- |
| 1 | C11-N12-C13-O14 -63°; N12-C13-O14-C15 175°; C13-O14-C15-C16 4° | 0.00 |
| 2 | C11-N12-C13-O14 -69°; N12-C13-O14-C15 175°; C13-O14-C15-C16 8°; F1 on C2 equatorial; N24 on C2 axial; C8 on C7 equatorial; C9 on C10 equatorial; C13 on N12 equatorial; N24 on C23 axial | 2.41 |
| 3 | C11-N12-C13-O14 65°; N12-C13-O14-C15 178°; C13-O14-C15-C16 -177° | 2.45 |
| 4 | C11-N12-C13-O14 68°; N12-C13-O14-C15 70°; C13-O14-C15-C16 179° | 2.94 |
| 5 | C11-N12-C13-O14 71°; N12-C13-O14-C15 -174°; C13-O14-C15-C16 172° | 4.97 |